# Calculated electron affinities of radicals (gas phase, 298.15 K, machine-learned potential, ±0.4 kcal/mol)

| radical | anion | electron affinity (kcal/mol) |
| --- | --- | --- |
| O=C1[CH]CCN1S | O=C1[CH-]CCN1S | 41.2 |
| O=C1CCCN1[S] | O=C1CCCN1[S-] | 47.2 |